# Calculated tautomeric equilibria (gas phase, 298.15 K, ±0.6 kcal/mol)

tautomer A: tautomer B, ΔH (A to B) (kcal/mol), ΔG (A to B) (kcal/mol), B at equilibrium (%)
- c1ccc(CCCc2cnc[nH]2)nc1: c1ccc(CCCc2c[nH]cn2)nc1, 3.4, 2.7, <1
- C1=CNC(=CCCc2c[nH]cn2)C=C1: c1ccc(CCCc2c[nH]cn2)nc1, -18.5, -18.6, >99
- C1=CNC(=CCCc2cnc[nH]2)C=C1: c1ccc(CCCc2c[nH]cn2)nc1, -18.6, -18.9, >99